Computed acidities (isolated molecules, 298.15 K, ±0.5 kcal/mol)

CSC(N)=Cc1nnn(C(F)(F)F)n1

ion formed: atom | deprotonation enthalpy (kcal/mol)
CSC([NH-])=Cc1nnn(C(F)(F)F)n1: N | 340.7

CS(=O)(=O)CS(=O)(=O)NCO

CS(=O)(=O)CS(=O)(=O)[N-]CO: N | 328.3
CS(=O)(=O)[CH-]S(=O)(=O)NCO: C | 331.5
CS(=O)(=O)CS(=O)(=O)NC[O-]: O | 342.2
[CH2-]S(=O)(=O)CS(=O)(=O)NCO: C | 348.6

CC(=O)CCC(N)(O)OC(C)=O

CC(=O)[CH-]CC(N)(O)OC(C)=O: C | 349.5
[CH2-]C(=O)OC(N)(O)CCC(C)=O: C | 356.7

N#CC1CCC(CN)CC1

N#C[C-]1CCC(CN)CC1: C | 372.9
N#CC1CCC(C[NH-])CC1: N | 387.4

OCCn1cnnc1O

[O-]c1nncn1CCO: O | 326.1